**Isomers, computed (isolated molecules, 298.15 K)**

**C12H28Si2 (±0.03 eV)**

{"isomer": "C[Si](C)(C)[C@H]1CCC[C@@H]([Si](C)(C)C)C1", "enthalpy_above_the_lowest_of_these_ev": 0.000}
{"isomer": "C[Si](C)(C)[C@@H]1CC[C@@H]([Si](C)(C)C)CC1", "enthalpy_above_the_lowest_of_these_ev": 0.004}

**C13H10 (±0.02 eV)**

{"isomer": "C#Cc1cccc2ccc(C)cc12", "enthalpy_above_the_lowest_of_these_ev": 0.000}
{"isomer": "C#Cc1ccc2cccc(C)c2c1", "enthalpy_above_the_lowest_of_these_ev": 0.027}
{"isomer": "C#Cc1cccc(/C=C/C#CC)c1", "enthalpy_above_the_lowest_of_these_ev": 2.386}
{"isomer": "C#CC/C=C/c1cccc(C#C)c1", "enthalpy_above_the_lowest_of_these_ev": 2.676}

**C15H17F (±0.011 eV)**

{"isomer": "Fc1ccc(/C(=C\\C2CCC2)C2CC2)cc1", "enthalpy_above_the_lowest_of_these_ev": 0.000}
{"isomer": "Fc1ccc(/C(=C/C2CCC2)C2CC2)cc1", "enthalpy_above_the_lowest_of_these_ev": 0.021}

**C11H13NO (±0.01 eV)**

{"isomer": "c1cc2c(cn1)[C@H]1CCCC[C@H]1O2", "enthalpy_above_the_lowest_of_these_ev": 0.000}
{"isomer": "c1cc2c(cn1)[C@H]1CCCC[C@@H]1O2", "enthalpy_above_the_lowest_of_these_ev": 0.127}